**Reaction enthalpies from bond strengths (calculated, gas phase, 298.15 K, bond dissociation enthalpies in kJ/mol, from a machine-learned potential, ±2 kJ/mol)**

O=CCCCCC[N+](=O)[O-] + Cl → O=CCCCC(Cl)C[N+](=O)[O-] + [H][H]: ΔH 66.3 kJ/mol
  broken: C-H in O=CCCCCC[N+](=O)[O-] 418.0, Cl-H in Cl 431.1
  formed: C-Cl in O=CCCCC(Cl)C[N+](=O)[O-] 347.4, H-H in [H][H] 435.4

CC(=O)Oc1ccnc(N(C)C)c1 + O → CC(=O)Oc1ccnc(O)c1 + CNC: ΔH 26.2 kJ/mol
  broken: C-N in CC(=O)Oc1ccnc(N(C)C)c1 404.6, O-H in O 496.4
  formed: C-O in CC(=O)Oc1ccnc(O)c1 482.2, N-H in CNC 392.6